## Conformers, computed (gas phase, atoms numbered as in the SMILES, hydrogens last, ±0.4 kJ/mol)

### COC/C=C\[C@H](O)SC

conformer: shape | relative energy (kJ/mol)
1: C1-O2-C3-C4 69°; O2-C3-C4-C5 44°; C4-C5-C6-O7 21°; C5-C6-O7-H18 -60°; C5-C6-S8-C9 -168°; hydrogen bond O7-H···O2 1.80 Å | 0.00
2: C1-O2-C3-C4 -180°; O2-C3-C4-C5 175°; C4-C5-C6-O7 15°; C5-C6-O7-H18 -172°; C5-C6-S8-C9 59° | 10.66
3: C1-O2-C3-C4 177°; O2-C3-C4-C5 150°; C4-C5-C6-O7 -165°; C5-C6-O7-H18 -173°; C5-C6-S8-C9 52° | 11.32
4: C1-O2-C3-C4 71°; O2-C3-C4-C5 -133°; C4-C5-C6-O7 -158°; C5-C6-O7-H18 -172°; C5-C6-S8-C9 51° | 12.12
5: C1-O2-C3-C4 -73°; O2-C3-C4-C5 155°; C4-C5-C6-O7 18°; C5-C6-O7-H18 -176°; C5-C6-S8-C9 59° | 12.56

### COc1ccc([C@H](O)/C=C\B(O)O)cc1

1: C1-O2-C3-C4 179°; C5-C6-C7-O8 40°; C6-C7-O8-H22 53°; C6-C7-C9-C10 -102°; C9-C10-B11-O12 -171° | 0.00
2: C1-O2-C3-C4 -179°; C5-C6-C7-O8 -148°; C6-C7-O8-H22 56°; C6-C7-C9-C10 -104°; C9-C10-B11-O12 9° | 12.59
3: C1-O2-C3-C4 -1°; C5-C6-C7-O8 -143°; C6-C7-O8-H22 54°; C6-C7-C9-C10 -104°; C9-C10-B11-O12 -172° | 12.86
4: C1-O2-C3-C4 180°; C5-C6-C7-O8 -175°; C6-C7-O8-H22 169°; C6-C7-C9-C10 -159°; C9-C10-B11-O12 162°; hydrogen bond O8-H···O13 2.13 Å | 13.23

### COc1ccc([C@H](O)/C=C/CCO)cc1

1: C1-O2-C3-C4 0°; C5-C6-C7-O8 -135°; C6-C7-O8-H22 47°; C6-C7-C9-C10 -114°; C9-C10-C11-C12 -104° | 0.00
2: C1-O2-C3-C4 -180°; C5-C6-C7-O8 -172°; C6-C7-O8-H22 -173°; C6-C7-C9-C10 -121°; C9-C10-C11-C12 -117° | 3.70
3: C1-O2-C3-C4 -178°; C5-C6-C7-O8 -162°; C6-C7-O8-H22 -171°; C6-C7-C9-C10 -121°; C9-C10-C11-C12 -118° | 3.92
4: C1-O2-C3-C4 0°; C5-C6-C7-O8 -159°; C6-C7-O8-H22 -171°; C6-C7-C9-C10 -120°; C9-C10-C11-C12 -115° | 4.90
5: C1-O2-C3-C4 0°; C5-C6-C7-O8 -159°; C6-C7-O8-H22 -171°; C6-C7-C9-C10 -124°; C9-C10-C11-C12 120° | 5.29

### COc1ccc([C@H](O)/C=C\CCO)cc1

1: C1-O2-C3-C4 -179°; C5-C6-C7-O8 -176°; C6-C7-O8-H22 -179°; C6-C7-C9-C10 -148°; C9-C10-C11-C12 -98°; hydrogen bond O8-H···O13 1.96 Å | 0.00
2: C1-O2-C3-C4 -1°; C5-C6-C7-O8 -136°; C6-C7-O8-H22 54°; C6-C7-C9-C10 -138°; C9-C10-C11-C12 -85°; hydrogen bond O13-H···O8 2.04 Å | 0.10
3: C1-O2-C3-C4 0°; C5-C6-C7-O8 -133°; C6-C7-O8-H22 48°; C6-C7-C9-C10 -118°; C9-C10-C11-C12 99° | 1.86
4: C1-O2-C3-C4 0°; C5-C6-C7-O8 37°; C6-C7-O8-H22 -170°; C6-C7-C9-C10 -123°; C9-C10-C11-C12 102° | 3.31
5: C1-O2-C3-C4 -180°; C5-C6-C7-O8 -163°; C6-C7-O8-H22 -69°; C6-C7-C9-C10 129°; C9-C10-C11-C12 -88°; hydrogen bond O8-H···O13 1.92 Å | 3.72

### COc1ccc([C@H](O)/C=C/CN)cc1

1: C1-O2-C3-C4 -1°; C5-C6-C7-O8 16°; C6-C7-O8-H21 -171°; C6-C7-C9-C10 -122°; C9-C10-C11-N12 -121° | 0.00
2: C1-O2-C3-C4 180°; C5-C6-C7-O8 -160°; C6-C7-O8-H21 -171°; C6-C7-C9-C10 -122°; C9-C10-C11-N12 1° | 0.31
3: C1-O2-C3-C4 -179°; C5-C6-C7-O8 26°; C6-C7-O8-H21 -172°; C6-C7-C9-C10 -123°; C9-C10-C11-N12 123° | 1.21
4: C1-O2-C3-C4 0°; C5-C6-C7-O8 23°; C6-C7-O8-H21 -170°; C6-C7-C9-C10 -123°; C9-C10-C11-N12 118° | 1.54
5: C1-O2-C3-C4 -179°; C5-C6-C7-O8 26°; C6-C7-O8-H21 -170°; C6-C7-C9-C10 -121°; C9-C10-C11-N12 -114° | 1.76

### COc1ccc([C@H](O)/C=C/Cl)cc1

1: C1-O2-C3-C4 -1°; C5-C6-C7-O8 -123°; C6-C7-O8-H20 46°; C6-C7-C9-C10 120° | 0.00
2: C1-O2-C3-C4 179°; C5-C6-C7-O8 -123°; C6-C7-O8-H20 46°; C6-C7-C9-C10 120° | 0.54
3: C1-O2-C3-C4 -179°; C5-C6-C7-O8 -137°; C6-C7-O8-H20 56°; C6-C7-C9-C10 -10° | 2.51
4: C1-O2-C3-C4 0°; C5-C6-C7-O8 -94°; C6-C7-O8-H20 -18°; C6-C7-C9-C10 123° | 2.90
5: C1-O2-C3-C4 -179°; C5-C6-C7-O8 29°; C6-C7-O8-H20 -173°; C6-C7-C9-C10 -121° | 3.30